**Calculated enthalpies of isomers (isolated molecules, 298.15 K)**

**C7H10O5S (±2 kJ/mol)**

isomer	relative enthalpy (kJ/mol)
COC(=O)CSC(=O)CCC(=O)O	0.0
CC(=O)OCSC(=O)COC(C)=O	40.4
CS(=O)(=O)[C@@H]1CC[C@@H](C(=O)O)C1=O	54.6
CC(=O)C(=O)CCC(=O)S(C)(=O)=O	163.6
CC(=O)O/C=C/C(=O)OC[S@@](C)=O	178.6
C=C[C@@H](O/C=C/S(C)(=O)=O)C(=O)O	228.5

**C9H16S2 (±0.9 kJ/mol)**

isomer	relative enthalpy (kJ/mol)
C1CS[C@@H]2CCSCC[C@H]2C1	0.0
C1CS[C@@H]2CCSCC[C@@H]2C1	0.8

**C9H9BrO (±0.9 kJ/mol)**

isomer	relative enthalpy (kJ/mol)
O[C@@H](/C=C/Br)c1ccccc1	0.0
O[C@@H](/C=C\Br)c1ccccc1	0.2